## Calculated enthalpies of isomers (gas phase, 298.15 K, from a machine-learned potential, ±0.19 kcal/mol)

### C13H18F3NO

| isomer | enthalpy above the lowest of these (kcal/mol) |
| --- | --- |
| CC(=O)[C@H]1CCCC[C@@H](CCC(F)(F)F)[C@H]1C#N | 0.0 |
| CC(=O)[C@H]1CCCC[C@H](CCC(F)(F)F)[C@@H]1C#N | 0.1 |
| CC(=O)[C@H]1CCCC[C@@H](CCC(F)(F)F)[C@@H]1C#N | 1.4 |
| CC(=O)[C@H]1CCCC[C@H](CCC(F)(F)F)[C@H]1C#N | 2.0 |

### C5H5FN2O

| isomer | enthalpy above the lowest of these (kcal/mol) |
| --- | --- |
| N#C[C@H]1NC(=O)[C@@H]1CF | 0.0 |
| N#C[C@H]1NC(=O)[C@H]1CF | 1.0 |

### C6H11NOS

| isomer | enthalpy above the lowest of these (kcal/mol) |
| --- | --- |
| C=CC/C=N/C[S@](C)=O | 0.0 |
| C=CC/C=N\C[S@](C)=O | 2.9 |